Tautomeric equilibria, calculated (gas phase, 298.15 K, ±1.9 kJ/mol)

tautomer A: tautomer B, ΔH (A to B) (kJ/mol), ΔG (A to B) (kJ/mol), B at equilibrium (%)
CCCNC(O)=CSC: CCCNC(=O)CSC, -95, -94, >99
CCCN=C(O)CSC: CCCNC(=O)CSC, -59, -59, >99
CC=C(O)NCC: CCNC(=O)CC, -104, -106, >99
CCN=C(O)CC: CCNC(=O)CC, -61, -63, >99
CCNC(O)=CC(=O)OC: CCNC(=O)CC(=O)OC, -32, -32, >99
CCNC(=O)C=C(O)OC: CCNC(=O)CC(=O)OC, -44, -47, >99
CCN=C(O)CC(=O)OC: CCNC(=O)CC(=O)OC, -59, -60, >99
CCNC(O)=CC(C)(C)C: CCNC(=O)CC(C)(C)C, -113, -113, >99
CCN=C(O)CC(C)(C)C: CCNC(=O)CC(C)(C)C, -63, -63, >99